## Geometry, computed (gas phase, Å, at the energy minimum)

34
C8H19BN2O4
H 2.281 0.681 0.216
N 1.421 -1.220 -2.175
H 1.965 -1.529 -1.377
O 0.826 2.540 -0.448
C 0.915 0.125 -1.878
C -0.158 1.563 -0.123
H 0.903 -2.240 1.805
C 0.427 0.179 -0.410
O -2.972 0.438 1.457
H 1.699 0.886 -1.955
H -0.236 -1.844 -0.504
H -0.629 1.394 -2.737
O -1.104 -0.553 -3.071
H -1.462 -2.026 1.494
H 1.004 0.760 2.268
H 2.368 -0.351 2.310
H -2.247 1.064 3.608
C -0.120 0.455 -2.948
H -0.615 -1.379 -2.966
N 1.631 -0.076 0.396
H -1.526 -0.685 -0.651
C 1.402 -0.168 1.838
H 0.285 -1.374 3.215
H 0.521 3.392 -0.134
C -0.882 -1.097 1.407
C 0.445 -1.306 2.140
C -0.612 -0.906 -0.096
O -1.558 0.467 3.307
B -1.829 -0.017 2.061
H -1.069 1.717 -0.706
H 0.412 0.582 -3.898
H -3.113 0.066 0.585
H 2.051 -1.180 -2.966
H -0.422 1.643 0.934

Structure: N[C@@H](CO)[C@@]1(CO)C[C@H](B(O)O)CCN1

34
C8H19BN2O4
N 1.848 -1.476 -1.717
B -2.579 1.529 0.879
H 0.306 -3.203 -0.558
H 2.420 -0.644 -1.770
H 2.532 -1.178 2.829
H 2.410 -1.773 0.676
C -1.222 1.159 0.166
C -0.536 -0.009 0.893
O -3.525 0.556 1.005
C 1.519 -1.399 1.178
C 0.784 -0.450 0.238
H -1.179 -2.353 -2.773
C -0.229 2.313 0.036
C 0.560 -1.144 -1.123
H -1.222 -0.850 0.987
H -1.490 0.825 -0.845
H 0.839 1.585 -1.676
H -4.310 0.878 1.454
H -0.292 0.308 1.911
C -0.263 -2.422 -1.058
O -0.519 -2.919 -2.369
C 1.058 1.843 -0.636
H 1.796 2.645 -0.662
H 1.708 -1.850 -2.646
H -0.015 -0.444 -1.747
O 1.862 -0.678 2.362
H -1.201 -2.267 -0.523
H 0.020 2.696 1.034
H 0.866 -2.238 1.431
H -0.657 3.140 -0.538
N 1.682 0.693 0.008
H 2.057 0.967 0.908
H -2.157 3.392 1.264
O -2.871 2.766 1.384

Structure: N[C@@H](CO)[C@]1(CO)C[C@@H](B(O)O)CCN1

20
C7H8N2O3
C 2.367 0.759 -0.955
H -3.516 -0.714 2.007
C -1.513 -0.739 0.890
C 0.165 0.120 -0.338
O -3.332 -1.641 2.201
C -0.468 1.359 -0.387
H -2.244 2.352 0.291
H 3.739 -0.759 -1.530
C -2.094 -1.926 1.608
H 4.360 0.911 -1.653
N -2.212 0.387 0.919
C -1.677 1.431 0.273
O 2.335 1.770 -0.317
H 3.198 0.277 -2.842
O 1.334 -0.144 -1.007
C 3.501 0.267 -1.797
H -1.373 -2.249 2.363
N -0.334 -0.925 0.285
H -0.041 2.205 -0.896
H -2.195 -2.740 0.886

Structure: CC(=O)Oc1ccnc(CO)n1

47
C17H24N2O2SSi
H 1.903 -5.428 -2.099
H -1.186 2.216 0.391
H -0.089 0.550 -1.585
N 2.179 -3.050 0.807
H 0.102 4.707 0.866
C -1.975 5.276 1.287
C 1.212 -0.658 -0.343
N 1.030 2.968 -1.173
H -0.486 -6.511 1.250
H 3.636 -1.919 1.691
H -3.401 3.817 1.984
H 3.882 0.556 1.407
H -1.612 -5.576 -1.587
H -1.946 5.802 2.240
S -0.530 3.416 -1.466
C -3.230 4.430 1.096
C -2.869 3.543 -0.097
H -0.923 -4.902 1.830
H 3.064 2.658 0.422
H -1.902 6.012 0.486
C 3.012 0.555 0.764
C 2.558 1.723 0.215
C -1.167 -4.599 -1.398
O -0.441 4.800 -1.809
C 1.420 1.726 -0.633
H -3.026 4.099 -1.022
H 2.534 -5.856 -0.507
C -1.362 3.249 0.092
H -3.451 2.628 -0.161
C -0.133 -5.484 1.355
H 1.277 -6.848 -1.256
H -0.696 3.723 2.087
H -4.128 5.019 0.917
C 1.633 -5.826 -1.120
H -0.911 -4.161 -2.364
H 1.596 3.760 -0.913
H 0.731 -5.486 2.020
C 2.766 -1.902 1.040
C 2.344 -0.662 0.499
C 1.074 -3.058 -0.020
Si 0.336 -4.766 -0.300
H -1.931 -3.972 -0.935
C 0.759 0.553 -0.917
C 0.586 -1.905 -0.588
C -0.847 4.253 1.146
H -0.283 -1.940 -1.234
O -1.107 2.471 -2.364

Structure: C[Si](C)(C)c1cc2cc(NS(=O)(=O)C3CCCC3)ccc2cn1

22
C7H13NO
H -0.237 1.952 -0.749
H -2.305 2.391 2.094
O 1.004 -1.665 1.160
H 2.204 0.007 0.906
H -1.378 0.326 1.601
H 0.299 -1.264 0.645
C -2.150 0.711 0.932
C -1.780 0.382 -0.510
H -1.831 -0.697 -0.669
H -3.041 2.529 0.656
H -3.084 0.196 1.184
H -2.525 0.836 -1.171
H 1.647 -0.877 -2.744
C 2.502 -1.338 -0.744
N -2.218 2.160 1.114
H 2.494 -2.416 -0.919
C 2.217 -1.072 0.722
H 2.999 -1.511 1.337
C 0.559 0.122 -1.304
H 3.510 -0.986 -0.979
C -0.412 0.890 -0.877
C 1.525 -0.677 -1.684

Structure: NCCC=C=CCCO